**Bonds broken and formed (calculated, gas phase, 298.15 K, bond dissociation enthalpies in kJ/mol, ±2 kJ/mol)**

CC#CCC(Br)CN + bromine, BrBr → NBr + CC#CCC(Br)CBr
Broken: N-C in CC#CCC(Br)CN 356, Br-Br in bromine, BrBr 192
Formed: N-Br in NBr 218, C-Br in CC#CCC(Br)CBr 289
ΔH = 548 - 507 = 41 kJ/mol

CC#CCC(CN)C(C)(C)C + chlorine, ClCl → CC#CCC(Cl)CN + CC(C)(C)Cl
Broken: C-C in CC#CCC(CN)C(C)(C)C 346, Cl-Cl in chlorine, ClCl 242
Formed: C-Cl in CC#CCC(Cl)CN 363, C-Cl in CC(C)(C)Cl 357
ΔH = 588 - 720 = -132 kJ/mol

CC(=O)CCC(Br)CN + hydrogen sulfide, S → methanethiol, CS + NCC(Br)CCC=O
Broken: C-C in CC(=O)CCC(Br)CN 356, S-H in hydrogen sulfide, S 380
Formed: C-S in methanethiol, CS 311, C-H in NCC(Br)CCC=O 376
ΔH = 736 - 687 = 49 kJ/mol

CC(=O)NCC(CN)CCO + hydrogen chloride, Cl → CC(=O)NCC(Cl)(CN)CCO + hydrogen, [H][H]
Broken: C-H in CC(=O)NCC(CN)CCO 398, Cl-H in hydrogen chloride, Cl 431
Formed: C-Cl in CC(=O)NCC(Cl)(CN)CCO 350, H-H in hydrogen, [H][H] 435
ΔH = 829 - 785 = 44 kJ/mol

CC(=O)NCC([SiH3])CN + hydrogen sulfide, S → NCS + CC(=O)NCC[SiH3]
Broken: C-C in CC(=O)NCC([SiH3])CN 343, S-H in hydrogen sulfide, S 380
Formed: C-S in NCS 289, C-H in CC(=O)NCC[SiH3] 413
ΔH = 723 - 702 = 21 kJ/mol

CC(=O)OC(CN)Cc1ccc(C)cc1 + hydrogen fluoride, F → Cc1ccc(F)cc1 + CC(=O)OC(C)CN
Broken: C-C in CC(=O)OC(CN)Cc1ccc(C)cc1 442, F-H in hydrogen fluoride, F 570
Formed: C-F in Cc1ccc(F)cc1 530, C-H in CC(=O)OC(C)CN 433
ΔH = 1012 - 963 = 49 kJ/mol